**Bond strengths, computed (gas phase, 298.15 K, ±0.02 eV)**

**C=CC(OC(C)=O)OC(=O)CCC(=O)O**

bond: radicals formed, bond dissociation enthalpy (eV)
- C-H: [CH]=CC(OC(C)=O)OC(=O)CCC(=O)O + [H], 4.839
- C-H: C=[C]C(OC(C)=O)OC(=O)CCC(=O)O + [H], 4.830
- O-H: C=CC(OC(C)=O)OC(=O)CCC([O])=O + [H], 4.772
- C-O: C=CC(OC(C)=O)OC(=O)CC[C]=O + [OH], 4.755
- C-C: [CH]=C + CC(=O)O[CH]OC(=O)CCC(=O)O, 4.453
- C-H: [CH2]C(=O)OC(C=C)OC(=O)CCC(=O)O + [H], 4.307
- C-O: C=CC([O])OC(C)=O + O=[C]CCC(=O)O, 4.261
- C-O: C=CC([O])OC(=O)CCC(=O)O + C[C]=O, 4.230
- C-H: C=CC(OC(C)=O)OC(=O)[CH]CC(=O)O + [H], 4.121
- C-H: C=CC(OC(C)=O)OC(=O)C[CH]C(=O)O + [H], 4.113
- C-C: C=CC(O[C]=O)OC(=O)CCC(=O)O + [CH3], 4.107
- C-C: C=CC(O[C]=O)OC(C)=O + [CH2]CC(=O)O, 4.071
- C-C: [CH2]CC(=O)OC(C=C)OC(C)=O + O=[C]O, 4.040
- C-H: C=C[C](OC(C)=O)OC(=O)CCC(=O)O + [H], 3.807
- C-C: [CH2]C(=O)OC(C=C)OC(C)=O + [CH2]C(=O)O, 3.596
- C-O: C=C[CH]OC(C)=O + [O]C(=O)CCC(=O)O, 3.301
- C-O: C=C[CH]OC(=O)CCC(=O)O + CC([O])=O, 3.240

**C=CC(OC(C)=O)OC(F)(F)F**

- C-F: C=CC(O[C](F)F)OC(C)=O + [F], 5.545
- C-H: [CH]=CC(OC(C)=O)OC(F)(F)F + [H], 4.878
- C-H: C=[C]C(OC(C)=O)OC(F)(F)F + [H], 4.847
- C-C: [CH]=C + CC(=O)O[CH]OC(F)(F)F, 4.456
- C-O: C=CC([O])OC(C)=O + F[C](F)F, 4.417
- C-H: [CH2]C(=O)OC(C=C)OC(F)(F)F + [H], 4.281
- C-O: C=CC([O])OC(F)(F)F + C[C]=O, 4.230
- C-C: C=CC(O[C]=O)OC(F)(F)F + [CH3], 4.147
- C-H: C=C[C](OC(C)=O)OC(F)(F)F + [H], 3.868
- C-O: C=C[CH]OC(C)=O + [O]C(F)(F)F, 3.653
- C-O: C=C[CH]OC(F)(F)F + CC([O])=O, 3.262